Distorted molecules: calculated positions (bohr) and forces (hartree/bohr, ±0.00018); atoms in the order of the SMILES, hydrogens last

CC(=O)N[C@@H]1CO[C@H](O[N+](=O)[O-])C1:

Energy above the relaxed shape: 0.0177 hartree

atom x y z Fx Fy Fz
C1 -4.033 1.201 4.615 -0.0227 -0.0181 -0.0099
C2 -3.254 2.166 2.035 0.0517 -0.0471 0.0300
O3 -4.474 3.457 0.695 -0.0463 0.0410 -0.0312
N4 -0.884 1.411 1.287 0.0081 -0.0147 0.0093
C5 -0.047 2.060 -1.282 0.0179 -0.0324 0.0308
C6 -1.074 0.235 -3.260 0.0495 0.0318 -0.0138
O7 0.886 -1.619 -3.571 -0.0069 -0.0266 -0.0084
C8 2.965 -1.176 -2.125 0.0278 0.0083 -0.0032
O9 2.955 -2.420 0.305 -0.0085 -0.0232 -0.0115
N10 3.052 -5.184 0.000 0.0296 0.0125 -0.0242
O11 2.447 -6.222 1.869 -0.0122 -0.0133 0.0173
O12 3.944 -6.024 -1.953 -0.0154 0.0137 0.0182
C13 2.835 1.559 -1.446 0.0050 0.0327 0.0083
H14 -2.840 -0.328 5.400 -0.0039 0.0139 -0.0047
H15 -4.207 2.800 5.842 0.0038 0.0067 0.0112
H16 -5.994 0.447 4.408 0.0153 0.0045 0.0015
H17 0.011 -0.040 2.256 -0.0104 0.0195 -0.0148
H18 -0.540 3.961 -1.595 -0.0062 0.0211 -0.0065
H19 -2.754 -0.622 -2.769 -0.0350 -0.0178 0.0107
H20 -1.193 1.220 -5.066 -0.0064 -0.0022 -0.0005
H21 4.744 -1.758 -3.100 -0.0197 0.0025 0.0043
H22 3.962 2.122 0.238 -0.0140 -0.0080 -0.0072
H23 3.618 2.724 -2.953 -0.0012 -0.0047 -0.0056

OC/C(=C/C1CC1)C1CC1:

Energy above the relaxed shape: 0.2963 hartree

atom x y z Fx Fy Fz
O1 -2.091 5.564 -0.027 0.0146 -0.0933 0.1117
C2 -1.747 3.243 -1.551 -0.1770 0.0715 -0.0165
C3 -0.614 1.105 -0.686 0.1127 -0.0642 0.0063
C4 -1.681 -1.212 -0.498 0.0512 -0.0131 0.0039
C5 -0.265 -3.686 0.157 -0.0246 0.0683 0.0353
C6 -1.535 -6.072 -0.689 0.0044 0.0188 -0.0890
C7 -2.015 -5.307 1.840 -0.0502 0.0304 -0.0304
C8 2.431 1.438 -0.536 -0.2270 0.2965 0.0633
C9 3.842 3.920 -1.182 -0.2109 -0.0329 0.1328
C10 3.257 3.001 1.806 0.1846 -0.0837 -0.1544
H11 -2.278 4.177 1.866 0.0034 0.0804 -0.0693
H12 -4.138 2.744 -1.775 0.0622 0.0022 -0.0057
H13 -1.311 4.193 -3.192 0.0247 -0.0020 -0.0482
H14 -3.625 -1.481 -0.874 -0.0205 0.0022 -0.0018
H15 1.677 -3.404 1.040 -0.0269 -0.0133 -0.0228
H16 -2.821 -5.541 -2.314 0.0037 -0.0096 0.0291
H17 -0.231 -7.353 -1.503 0.0080 -0.0267 0.0124
H18 -3.929 -4.982 2.520 0.0046 0.0141 -0.0094
H19 -0.999 -6.126 3.121 0.0562 -0.0533 0.0756
H20 3.398 0.203 -0.655 0.2087 -0.2984 -0.0368
H21 5.424 4.053 -1.917 0.1513 0.0063 -0.0613
H22 2.474 5.362 -1.287 -0.0046 0.0232 -0.0205
H23 5.175 2.328 2.591 -0.0370 0.0067 -0.0070
H24 2.117 3.537 3.020 -0.1114 0.0698 0.1024

N#Cc1ccc(C(=O)C(=O)CO)cc1:

Energy above the relaxed shape: 0.0254 hartree

atom x y z Fx Fy Fz
N1 2.989 6.860 7.435 -0.0005 -0.0007 -0.0008
C2 2.510 5.500 5.788 0.0015 0.0007 -0.0001
C3 1.924 3.809 3.752 0.0000 -0.0050 -0.0077
C4 -0.340 2.462 3.785 -0.0011 -0.0003 0.0007
C5 -0.912 0.827 1.815 0.0082 0.0040 -0.0011
C6 0.789 0.529 -0.180 0.0388 0.0077 -0.0226
C7 0.349 -1.258 -2.302 -0.0060 -0.0021 0.0016
O8 1.974 -1.767 -3.838 0.0009 -0.0002 -0.0008
C9 -2.228 -2.521 -2.666 0.0006 -0.0005 -0.0009
O10 -4.186 -1.500 -2.066 -0.0004 -0.0001 0.0001
C11 -2.213 -5.065 -3.941 -0.0003 -0.0001 0.0007
O12 -4.658 -6.029 -4.168 -0.0002 -0.0003 -0.0002
C13 3.215 1.846 -0.382 -0.1372 0.0317 0.1702
C14 3.631 3.521 1.756 0.0126 -0.0212 -0.0436
H15 -1.638 2.701 5.342 0.0001 0.0000 -0.0001
H16 -2.673 -0.196 1.835 0.0007 -0.0002 -0.0012
H17 -1.300 -4.854 -5.781 0.0001 0.0001 -0.0002
H18 -1.021 -6.337 -2.826 -0.0001 0.0001 -0.0002
H19 -5.792 -4.742 -3.551 0.0001 0.0001 0.0001
H20 4.356 1.608 -1.749 0.0818 -0.0166 -0.0976
H21 5.376 4.578 1.757 0.0003 0.0026 0.0038